# Bond dissociation enthalpies of CN(C)[SiH2]OCCc1ccccc1 (calculated, gas phase, 298.15 K, from a machine-learned potential, ±0.6 kcal/mol)

bond: radicals formed; bond dissociation enthalpy (kcal/mol)
C-C: [CH2]O[SiH2]N(C)C + [CH2]c1ccccc1 (benzyl radical); 77.1
C-N: [CH3] (methyl radical) + C[N][SiH2]OCCc1ccccc1; 87.6
C-H: CN(C)[SiH2]OC[CH]c1ccccc1 + [H] (hydrogen atom); 89.9
C-H: [CH2]N(C)[SiH2]OCCc1ccccc1 + [H] (hydrogen atom); 92.2
C-O: CN(C)[SiH2][O] + [CH2]Cc1ccccc1; 95.2
C-H: CN(C)[SiH2]O[CH]Cc1ccccc1 + [H] (hydrogen atom); 95.3
Si-H: CN(C)[SiH]OCCc1ccccc1 + [H] (hydrogen atom); 95.3
N-Si: C[N]C + [SiH2]OCCc1ccccc1; 100.1
C-C: [CH2]CO[SiH2]N(C)C + [c]1ccccc1 (phenyl radical); 105.1
C-H: CN(C)[SiH2]OCCc1c[c]ccc1 + [H] (hydrogen atom); 112.3
C-H: CN(C)[SiH2]OCCc1cc[c]cc1 + [H] (hydrogen atom); 112.9
C-H: CN(C)[SiH2]OCCc1[c]cccc1 + [H] (hydrogen atom); 113.1
O-Si: CN(C)[SiH2] + [O]CCc1ccccc1; 118.3